# Bonds broken and formed (computed, isolated molecules, 298.15 K, bond dissociation enthalpies in kcal/mol, from a machine-learned potential, ±0.5 kcal/mol)

CCCCCS(C)(=O)=O + S (hydrogen sulfide) → CS (methanethiol) + CCCCS(C)(=O)=O; broken C-C in CCCCCS(C)(=O)=O 89.7, S-H in S (hydrogen sulfide) 90.9; formed C-S in CS (methanethiol) 74.4, C-H in CCCCS(C)(=O)=O 101.7; ΔH 180.6 - 176.1 = 4.5 kcal/mol

CCc1coc(OC)n1 + OO (hydrogen peroxide) → COc1nc(O)co1 + CCO (ethanol); broken C-C in CCc1coc(OC)n1 110.7, O-O in OO (hydrogen peroxide) 50.1; formed C-O in COc1nc(O)co1 117.7, C-O in CCO (ethanol) 93.9; ΔH 160.8 - 211.6 = -50.8 kcal/mol